Heats of reaction (computed, gas phase, 298.15 K, ±0.6 kcal/mol):

reaction: type | ΔH (kcal/mol) | Gibbs energy of reaction (kcal/mol)
- C=CC1CCCC1CO + C -> C=C + CC1CCCC1CO: exchange of groups with methane | 6.8 | 5.5
- C=CC1CCCC1CO + Cl -> CC(Cl)C1CCCC1CO: addition of hydrogen chloride to the C=C bond | -17.5 | -6.2
- C=CC1CCCC1CO -> C=CC1CCCC1=C + O: loss of water | 7.1 | -4.1
- C=CC1CCCC1CO + BrBr -> OCC1CCCC1C(Br)CBr: addition of bromine to the C=C bond | -28.8 | -17.3
- C=CC1CCCC1CO + ClCl -> C=CC1CC(Cl)CC1CO + Cl: chlorination of a saturated carbon | -31.4 | -30.3
- C=CC1CCCC1CO + Br -> CC(Br)C1CCCC1CO: addition of hydrogen bromide to the C=C bond | -19.2 | -8.0
- C=CC1CCCC1CO + Cl -> OCC1CCCC1CCCl: addition of hydrogen chloride to the C=C bond | -13.4 | -3.0
- C=CC1CCCC1CO + C=CC=C -> OCC1CCCC1C1CC=CCC1: Diels-Alder reaction with 1,3-butadiene | -38.4 | -23.2
- C=CC1CCCC1O + Br -> OC1CCCC1CCBr: addition of hydrogen bromide to the C=C bond | -16.8 | -5.6
- C=CC1CCCC1O -> C=CC1CCCC1=O + [H][H]: loss of hydrogen from the alcohol | 12.9 | 4.7
- C=CC1CCCC1O + BrBr -> OC1CCCC1C(Br)CBr: addition of bromine to the C=C bond | -29.4 | -17.2
- C=CC1CCCC1O + Br -> CC(Br)C1CCCC1O: addition of hydrogen bromide to the C=C bond | -20.3 | -8.7
- C=CC1CCCC1O + O -> OCCC1CCCC1O: addition of water to the C=C bond | -9.7 | 2.3
- C=CC1CCCC1O -> C=CC1=CCCC1 + O: loss of water | 3.8 | -6.9
- C=CC1CCCC1O + [H][H] -> CCC1CCCC1O: hydrogenation of the C=C bond | -29.1 | -20.3
- C=CC1CCCC1O -> C=CC1C=CCC1 + O: loss of water | 9.5 | -1.4
- C=CC1CCCC1OC + Cl -> COC1CCCC1C(C)Cl: addition of hydrogen chloride to the C=C bond | -18.6 | -8.2
- C=CC1CCCC1OC + C -> C=C + COC1CCCC1C: exchange of groups with methane | 5.1 | 3.7
- C=CC1CCCC1OC + Br -> COC1CCCC1CCBr: addition of hydrogen bromide to the C=C bond | -17.9 | -7.3
- C=CC1CCCC1OC + Cl -> COC1CCCC1CCCl: addition of hydrogen chloride to the C=C bond | -15.6 | -5.2
- C=CC1CCCC1OC + ClCl -> C=CC1C(Cl)CCC1OC + Cl: chlorination of a saturated carbon | -31.3 | -30.9
- C=CC1CCCC1OC + O -> COC1CCCC1CCO: addition of water to the C=C bond | -10.7 | 0.6
- C=CC1CCCC1OC + C=CC=C -> COC1CCCC1C1CC=CCC1: Diels-Alder reaction with 1,3-butadiene | -39.6 | -25.1
- C=CC1CCCC1OC + Br -> COC1CCCC1C(C)Br: addition of hydrogen bromide to the C=C bond | -20.6 | -10.0
- C=CC1CCCC1SC + O -> CSC1CCCC1CCO: addition of water to the C=C bond | -9.9 | 2.1
- C=CC1CCCC1SC + Cl -> CSC1CCCC1CCCl: addition of hydrogen chloride to the C=C bond | -15.6 | -5.0
- C=CC1CCCC1SC + O -> CSC1CCCC1C(C)O: addition of water to the C=C bond | -14.0 | -2.2
- C=CC1CCCC1SC + Br -> CSC1CCCC1CCBr: addition of hydrogen bromide to the C=C bond | -17.8 | -7.0
- C=CC1CCCC1SC + ClCl -> C=CC1CCCC1(Cl)SC + Cl: chlorination of a saturated carbon | -32.2 | -31.4
- C=CC1CCCC1SC + Cl -> CSC1CCCC1C(C)Cl: addition of hydrogen chloride to the C=C bond | -19.1 | -8.2
- C=CC1CCCC1SC + C -> C=C + CSC1CCCC1C: exchange of groups with methane | 4.8 | 3.3
- C=CC1CCCC1SC + BrBr -> CSC1CCCC1C(Br)CBr: addition of bromine to the C=C bond | -30.9 | -18.8